**Vibrations, calculated (gas phase, harmonic)**

NCNC(=O)[C@H](N)S, C3H9N3OS:

Vibrational wavenumbers, cm⁻¹: 49, 77, 113, 188, 250, 261, 289, 320, 360, 384, 497, 511, 556, 615, 742, 799, 829, 864, 879, 938, 976, 1055, 1131, 1141, 1185, 1236, 1250, 1291, 1404, 1412, 1415, 1492, 1551, 1666, 1670, 1729, 2690, 3074, 3084, 3138, 3505, 3514, 3599, 3602, 3610
Zero-point energy: 87.1 kcal/mol
Entropy at 298.15 K (vibrations below 60 cm^-1 counted as 60): 401.3 J/(mol K)
Rotational constants (GHz): 3.628, 0.916, 0.780

O=[N+]([O-])c1ccccn1, C5H4N2O2:

Vibrational wavenumbers, cm⁻¹: 23, 162, 256, 400, 414, 447, 525, 621, 697, 716, 750, 824, 867, 918, 991, 1011, 1021, 1062, 1110, 1163, 1170, 1288, 1339, 1382, 1466, 1498, 1609, 1619, 1655, 3191, 3206, 3221, 3252
Zero-point energy: 57.0 kcal/mol
Entropy at 298.15 K (vibrations below 60 cm^-1 counted as 60): 347.9 J/(mol K)
Rotational constants (GHz): 4.097, 1.337, 1.008